# Tautomeric equilibria, calculated (gas phase, 298.15 K, ±0.4 kcal/mol)

tautomer A	tautomer B	ΔH (A to B) (kcal/mol)	ΔG (A to B) (kcal/mol)
NC(Cl)C(=O)OCC1CC1	NC(Cl)=C(O)OCC1CC1	25.3	25.6
NC(Cl)C(=O)OCC1CC1	N=C(Cl)C(O)OCC1CC1	20.7	20.8
NC(Cl)C(=O)OCC=O	NC(Cl)=C(O)OC=CO	34.1	33.8
NC(Cl)C(=O)OCC=O	NC(Cl)=C(O)OCC=O	26.2	26.7
NC(Cl)C(=O)OCC=O	NC(Cl)C(=O)OC=CO	6.5	6.5
NC(Cl)C(=O)OCC=O	N=C(Cl)C(O)OCC=O	18.9	19.2